## Pair of linked rings of single atoms of Br and K, K12Br12, calculated

Start (Å):
K 5.57 0.05 0.09
K 4.53 2.55 -0.04
K 2.50 4.50 0.13
K 0.05 5.27 -0.05
K -2.81 4.76 0.02
K -4.62 2.55 -0.03
K -5.24 -0.04 -0.17
K -4.58 -2.63 -0.04
K -2.76 -4.72 0.02
K 0.06 -5.26 0.05
K 2.55 -4.52 0.08
K 4.55 -2.63 0.07
Br 11.04 -0.08 -0.08
Br 10.03 0.09 2.62
Br 8.14 0.01 4.58
Br 5.54 0.15 5.28
Br 2.78 0.04 4.64
Br 0.93 -0.09 2.57
Br 0.24 -0.08 -0.10
Br 1.04 0.05 -2.53
Br 2.93 0.02 -4.69
Br 5.63 0.01 -5.24
Br 8.09 -0.01 -4.52
Br 10.09 0.05 -2.63

Relaxed: K12Br12
Energy released: 4476 kJ/mol, ±2%

## Spiral of single atoms of Mg, Mg29

Start (Å):
Mg (-0.51, 1.13, 0.03); Mg (-1.88, -0.03, 0.05); Mg (-1.47, -1.92, 0.03); Mg (0.15, -2.94, 0.14); Mg (1.99, -2.35, 0.02); Mg (3.35, -1.09, 0.00); Mg (3.69, 0.84, -0.09); Mg (3.19, 2.58, -0.03); Mg (1.80, 3.80, 0.08); Mg (0.05, 4.59, 0.02); Mg (-1.85, 4.33, 0.01); Mg (-3.45, 3.48, 0.01); Mg (-4.61, 2.18, 0.03); Mg (-5.33, 0.37, 0.02); Mg (-5.45, -1.49, -0.05); Mg (-4.86, -3.26, 0.02); Mg (-3.66, -4.74, 0.02); Mg (-2.11, -5.81, -0.01); Mg (-0.33, -6.34, 0.07); Mg (1.63, -6.30, 0.07); Mg (3.35, -5.88, 0.09); Mg (4.90, -4.68, -0.07); Mg (6.17, -3.27, -0.02); Mg (7.04, -1.54, -0.02); Mg (7.28, 0.26, 0.01); Mg (7.09, 2.10, -0.06); Mg (6.39, 4.03, 0.05); Mg (5.41, 5.49, 0.03); Mg (4.05, 6.98, 0.10)

Relaxed: Mg29
Energy released: 103.2 eV, ±2%

Relaxed positions (Å):
Mg (0.07, 0.17, -1.25); Mg (-2.23, 2.01, -0.07); Mg (0.10, -2.91, -1.09); Mg (-0.36, -3.68, 2.20); Mg (1.35, -1.41, 1.41); Mg (4.31, -1.58, 1.64); Mg (2.78, 1.08, 0.30); Mg (3.10, 4.42, -0.20); Mg (3.18, 0.84, 3.19); Mg (2.38, 2.22, -2.30); Mg (-0.01, 1.20, 1.91); Mg (-0.59, 2.82, -2.83); Mg (-2.85, 0.93, -2.82); Mg (-2.62, -1.93, -1.91); Mg (-4.45, 0.11, -0.40); Mg (-4.74, -2.77, 0.16); Mg (-1.78, -1.12, 1.00); Mg (-2.32, -4.38, 0.02); Mg (0.43, -5.71, 0.19); Mg (2.50, -4.58, -1.75); Mg (2.71, -4.16, 1.27); Mg (2.60, -1.44, -1.58); Mg (4.95, -3.31, -0.67); Mg (5.32, -0.33, -1.10); Mg (5.95, 0.89, 1.60); Mg (5.33, 2.63, -0.82); Mg (4.75, 3.44, 2.13); Mg (1.86, 3.54, 2.45); Mg (0.32, 3.50, -0.14)

Heated to 2200 K, 1.5 ps at each temperature: Mg21, Mg2 and 6 Mg

## Stick-man of single atoms of H, O and Si, Si3H8O8

Start (Å):
Si 1.42 -0.09 0.09
H 0.78 1.25 0.04
O -0.73 1.29 -0.05
H -1.40 -0.14 -0.11
H -0.76 -1.28 0.03
H 0.74 -1.28 -0.09
O -0.07 -2.90 0.07
O -0.11 -4.26 -0.01
O -0.09 -5.90 -0.06
O -3.36 -2.06 0.03
H -1.84 -2.45 -0.04
Si 2.17 -1.30 -0.00
H 3.39 -0.26 0.02
Si -2.37 -9.58 0.03
O -1.73 -8.51 -0.02
O -1.03 -7.34 0.02
O 0.99 -7.45 0.12
H 1.70 -8.57 0.03
H 2.37 -9.59 -0.02

Relaxed: H2Si2, 2 H2O, SiO2, 2 O2 and H2
Energy released: 41.3 eV, ±2%

Relaxed positions (Å):
Si 2.04 0.77 -0.33
H -1.02 3.10 -0.63
O -1.76 2.71 -0.16
H -1.44 1.83 0.08
H -0.78 0.06 1.71
H 1.48 -0.62 -1.06
O -0.38 -3.03 0.27
O -0.52 -4.20 -0.02
O 0.74 -7.02 0.07
O -0.77 0.11 0.76
H -1.15 -0.72 0.46
Si 2.75 -1.31 -0.24
H 3.35 -0.00 -1.06
Si -2.66 -11.77 0.10
O -1.86 -10.44 0.12
O -1.11 -9.35 0.12
O 1.55 -7.92 0.03
H 0.66 -10.97 -0.06
H 0.93 -11.66 -0.10

## Tree of single atoms of Be and O, Be8O4

Start (Å):
Be (-0.04, -0.03, -0.06); Be (0.07, 1.29, -0.01); Be (-0.08, 2.81, 0.06); Be (-0.13, 4.25, -0.03); Be (-0.09, 5.51, -0.04); Be (0.02, 6.94, 0.11); O (-2.92, 3.02, -0.10); O (-1.46, 2.49, 0.06); O (1.49, 2.47, -0.06); O (3.03, 2.98, 0.09); Be (-2.04, 5.38, -0.10); Be (1.94, 5.46, 0.01)

Relaxed: Be7O4 and Be
Energy released: 3934 kJ/mol, ±2%

Relaxed positions (Å):
Be 0.58 -1.57 0.04
Be 0.09 1.47 0.04
Be 2.08 3.10 0.32
Be -2.17 2.64 -0.35
Be -0.42 6.32 -0.13
Be 0.41 8.19 0.32
O -2.78 3.93 -0.48
O -1.32 1.51 -0.18
O 1.47 1.82 0.26
O 2.43 4.49 0.34
Be -2.07 5.15 -0.39
Be 1.49 5.53 0.17

Heated to 2200 K, 1.5 ps at each temperature: Be6O4 and 2 Be

## Wheel of single atoms of S and Zn, Zn22S5

Start (Å):
Zn 7.16 -0.05 -0.00
Zn 6.59 2.53 0.06
Zn 5.49 4.57 0.01
Zn 3.67 6.32 -0.01
Zn 1.26 7.00 0.01
Zn -1.13 6.88 -0.01
Zn -3.65 6.27 0.01
Zn -5.43 4.53 -0.13
Zn -6.70 2.38 -0.03
Zn -7.32 -0.01 -0.02
Zn -6.73 -2.41 0.04
Zn -5.48 -4.51 0.01
Zn -3.67 -6.22 0.13
Zn -1.26 -7.06 -0.06
Zn 1.21 -6.98 -0.06
Zn 3.74 -6.40 0.03
Zn 5.46 -4.40 -0.07
Zn 6.57 -2.33 0.05
S -4.97 -0.04 -0.00
S -2.43 0.03 -0.03
S -0.04 -0.14 -0.03
S 2.53 0.02 -0.00
S 4.94 -0.06 -0.02
Zn -0.03 -4.86 0.01
Zn 0.09 -2.43 -0.05
Zn -0.14 2.39 0.12
Zn -0.15 4.91 -0.03

Relaxed: Zn22S5
Energy released: 1674 kJ/mol, ±2%

Heated to 2200 K, 1.5 ps at each temperature: Zn19S5 and 3 Zn

## Wheel of single atoms of Si, Si27

Start (Å):
Si 6.69 -0.02 0.03
Si 6.05 2.14 -0.12
Si 4.98 4.01 -0.04
Si 3.35 5.80 -0.05
Si 1.10 6.34 0.04
Si -1.16 6.41 0.04
Si -3.37 5.69 -0.09
Si -5.07 4.14 -0.06
Si -6.03 2.16 -0.02
Si -6.72 -0.01 -0.05
Si -6.08 -2.21 0.04
Si -4.90 -4.17 -0.04
Si -3.27 -5.64 -0.03
Si -1.09 -6.29 0.10
Si 1.12 -6.35 0.04
Si 3.26 -5.79 0.05
Si 4.96 -4.13 0.04
Si 5.99 -2.21 0.07
Si -4.49 0.06 0.05
Si -2.20 0.03 -0.03
Si -0.03 0.03 0.04
Si 2.23 0.01 0.06
Si 4.49 0.06 -0.06
Si 0.05 -4.52 -0.02
Si 0.01 -2.19 -0.04
Si 0.07 2.12 0.00
Si 0.04 4.39 0.01

Relaxed: Si27
Energy released: 596 kcal/mol, ±2%